Molecules relaxed and distorted: computed positions (Å); atoms in the order of the SMILES, hydrogens last

CC(=O)C[C@@](O)(C#N)Cc1ccc(N)cc1

Relaxed:
30
positions
C 2.028 -0.522 3.304
C 0.760 -1.190 2.860
O 0.014 -1.740 3.645
C 0.463 -1.150 1.375
C -1.013 -1.362 1.035
O -1.485 -2.593 1.527
C -1.797 -0.245 1.627
N -2.399 0.633 2.081
C -1.247 -1.398 -0.483
C -0.729 -0.203 -1.234
C -1.442 0.996 -1.279
C -0.945 2.102 -1.951
C 0.284 2.042 -2.611
N 0.812 3.170 -3.240
C 1.001 0.844 -2.578
C 0.496 -0.256 -1.899
H 2.242 -0.771 4.338
H 2.857 -0.812 2.660
H 1.904 0.557 3.204
H 1.038 -1.952 0.903
H 0.820 -0.209 0.952
H -1.264 -2.608 2.470
H -2.318 -1.526 -0.636
H -0.759 -2.308 -0.833
H -2.399 1.070 -0.779
H -1.515 3.022 -1.968
H 0.122 3.846 -3.525
H 1.454 2.967 -3.987
H 1.954 0.776 -3.087
H 1.063 -1.179 -1.897

6.092 eV higher:
30
positions
C 2.036 -0.569 3.289
C 0.733 -1.228 2.956
O -0.126 -1.683 3.638
C 0.474 -1.124 1.297
C -0.997 -1.460 1.048
O -1.490 -2.576 1.617
C -1.844 -0.230 1.689
N -2.314 0.637 2.027
C -1.268 -1.352 -0.439
C -0.813 -0.263 -1.258
C -1.408 1.042 -1.197
C -0.891 2.226 -1.987
C 0.257 2.106 -2.591
N 0.701 3.098 -3.234
C 0.882 0.891 -2.496
C 0.447 -0.255 -1.801
H 2.122 -0.787 4.263
H 2.842 -0.838 2.827
H 1.878 0.629 3.173
H 0.948 -1.863 0.927
H 0.750 -0.230 1.028
H -1.189 -2.663 2.466
H -2.320 -1.507 -0.637
H -0.762 -2.342 -0.678
H -2.345 0.981 -0.848
H -1.490 2.979 -2.127
H 0.142 3.879 -3.635
H 1.434 2.982 -4.085
H 1.915 0.857 -2.968
H 1.034 -1.137 -1.856

CC[C@@H](O)CO

4.158 eV higher:
16
positions
C -0.106 -1.715 1.671
C -0.633 -0.997 0.438
C 0.434 0.316 0.113
O 1.316 -0.286 -0.418
C -0.319 1.184 -0.996
O 0.721 2.075 -1.379
H -0.038 -0.965 2.518
H 0.845 -2.051 1.142
H -0.603 -2.588 1.938
H -1.552 -0.379 0.723
H -0.847 -1.351 -0.447
H 0.567 0.933 0.864
H 1.963 0.348 -0.881
H -0.733 0.572 -2.077
H -1.219 1.706 -0.612
H 0.250 2.523 -2.226

Relaxed:
16
positions
C -0.085 -1.613 1.574
C -0.667 -0.777 0.444
C 0.273 0.324 0.000
O 1.459 -0.280 -0.489
C -0.340 1.188 -1.077
O 0.649 2.146 -1.445
H 0.109 -0.994 2.451
H 0.854 -2.067 1.268
H -0.772 -2.406 1.868
H -1.610 -0.323 0.758
H -0.881 -1.411 -0.420
H 0.514 0.967 0.857
H 1.966 0.422 -0.907
H -0.606 0.560 -1.932
H -1.238 1.682 -0.698
H 0.376 2.580 -2.253